Calculated bond lengths and angles (isolated molecules, atoms numbered as in the SMILES, hydrogens last)

**C#CC[C@H]1O[C@H]1C(C)C**

bond: length (Å)
- C1#C2: 1.205
- C2-C3: 1.462
- C3-C4: 1.509
- C4-O5: 1.429
- O5-C6: 1.437
- C6-C7: 1.503
- C7-C8: 1.524
- C7-C9: 1.525
- C6-C4: 1.462

angle: value (degrees)
- C1-C2-C3: 178.3
- C2-C3-C4: 111.3
- C3-C4-O5: 116.1
- C3-C4-C6: 123.5
- O5-C4-C6: 59.6
- C4-O5-C6: 61.4
- O5-C6-C7: 117.8
- O5-C6-C4: 59.0
- C7-C6-C4: 125.0
- C6-C7-C8: 109.5
- C6-C7-C9: 109.4
- C8-C7-C9: 111.7

**C#CC[C@H]1O[C@@H]1C=O**

bond: length (Å)
- C1#C2: 1.204
- C2-C3: 1.461
- C3-C4: 1.508
- C4-O5: 1.417
- O5-C6: 1.436
- C6-C7: 1.487
- C7=O8: 1.205
- C6-C4: 1.468

angle: value (degrees)
- C1-C2-C3: 178.1
- C2-C3-C4: 111.1
- C3-C4-O5: 116.1
- C3-C4-C6: 120.3
- O5-C4-C6: 59.7
- C4-O5-C6: 61.9
- O5-C6-C7: 114.2
- O5-C6-C4: 58.4
- C7-C6-C4: 118.6
- C6-C7-O8: 123.3